Conformers, computed (gas phase, atoms numbered as in the SMILES, hydrogens last, machine-learned potential, ±0.004 eV):

CC(=O)N[C@@H]1C(=O)N[C@H]1CF

conformer: shape, ΔE (eV)
1: C1-C2-N4-C5 176°; C2-N4-C5-C6 168°; N8-C9-C10-F11 -68°, 0.000
2: C1-C2-N4-C5 -170°; C2-N4-C5-C6 43°; N8-C9-C10-F11 -72°, 0.085
3: C1-C2-N4-C5 -173°; C2-N4-C5-C6 44°; N8-C9-C10-F11 169°, 0.091
4: C1-C2-N4-C5 173°; C2-N4-C5-C6 -157°; N8-C9-C10-F11 -177°, 0.168

CC(=O)N[C@@H]1C(=O)N[C@H]1Cl

1: C1-C2-N4-C5 -172°; C2-N4-C5-C6 45°, 0.000
2: C1-C2-N4-C5 171°; C2-N4-C5-C6 179°, 0.059
3: C1-C2-N4-C5 174°; C2-N4-C5-C6 173°, 0.060
4: C1-C2-N4-C5 -2°; C2-N4-C5-C6 -171°, 0.158
5: C1-C2-N4-C5 -4°; C2-N4-C5-C6 40°, 0.205

CC(=O)N[C@@H]1C(=O)N[C@H]1OC(F)(F)F

1: C1-C2-N4-C5 -172°; C2-N4-C5-C6 46°; N8-C9-O10-C11 -91°; C9-O10-C11-F12 174°, 0.000
2: C1-C2-N4-C5 -173°; C2-N4-C5-C6 46°; N8-C9-O10-C11 -170°; C9-O10-C11-F12 64°, 0.019
3: C1-C2-N4-C5 -175°; C2-N4-C5-C6 47°; N8-C9-O10-C11 -166°; C9-O10-C11-F12 65°, 0.021
4: C1-C2-N4-C5 176°; C2-N4-C5-C6 167°; N8-C9-O10-C11 -90°; C9-O10-C11-F12 173°, 0.059
5: C1-C2-N4-C5 -172°; C2-N4-C5-C6 45°; N8-C9-O10-C11 30°; C9-O10-C11-F12 170°, 0.105

CC(=O)N[C@@H]1C(=O)N[C@@H]1S

1: C1-C2-N4-C5 -177°; C2-N4-C5-C6 169°; N8-C9-S10-H18 179°, 0.000
2: C1-C2-N4-C5 180°; C2-N4-C5-C6 171°; N8-C9-S10-H18 179°, 0.003
3: C1-C2-N4-C5 173°; C2-N4-C5-C6 -171°; N8-C9-S10-H18 -60°, 0.019
4: C1-C2-N4-C5 -175°; C2-N4-C5-C6 33°; N8-C9-S10-H18 -52°, 0.021
5: C1-C2-N4-C5 178°; C2-N4-C5-C6 -166°; N8-C9-S10-H18 84°, 0.034